**Electron affinities of radicals, calculated (isolated molecules, 298.15 K, ±0.5 kcal/mol)**

| radical | anion | electron affinity (kcal/mol) |
| --- | --- | --- |
| CCC(O)[C](O)C=O | CCC(O)[C-](O)C=O | 40.6 |
| CCC([O])C(O)C=O | CCC([O-])C(O)C=O | 66.6 |
| CCC(O)C([O])C=O | CCC(O)C([O-])C=O | 70.4 |